Computed geometry (gas phase, Å, at the energy minimum):

11
C5H3F2N
F 1.85 1.48 1.05
H -0.64 -2.23 0.48
F -2.06 -1.18 -1.40
H 1.22 -0.98 1.65
N -0.86 0.69 -1.16
C 0.87 0.78 0.46
H 0.32 2.37 -0.86
C 0.63 -0.53 0.86
C 0.13 1.36 -0.54
C -1.08 -0.54 -0.77
C -0.38 -1.22 0.23

Structure: Fc1ccc(F)nc1

49
C19H25N3O2
C -3.54 -3.43 3.20
N 1.60 1.72 -1.22
H 2.64 1.08 1.06
H -0.85 -0.89 -2.74
H -1.74 -1.86 3.99
H -4.30 -1.36 3.05
C -0.76 -4.05 3.67
N -2.41 -1.44 2.09
H 0.67 3.35 -3.79
O 1.77 -3.76 2.00
C 0.56 -3.07 1.68
C 2.40 5.23 -3.45
C 0.45 -0.42 -1.07
H -0.83 -3.94 4.75
H 1.54 6.89 -4.49
H -1.96 -4.00 1.90
H 2.28 -3.85 1.19
H -4.31 -2.20 1.50
C -1.56 -2.23 2.97
C -0.11 -2.77 3.01
H -0.41 5.71 -4.96
C 0.22 -1.60 -0.33
H 1.55 4.54 -1.59
H -0.45 -2.35 -0.74
C 1.96 0.32 0.68
H 0.66 6.41 -3.02
H -0.31 -5.00 3.42
H 3.11 5.91 -2.98
H -0.08 -3.72 1.07
C 1.72 -0.83 1.38
H -0.34 1.22 -3.94
C -2.07 -3.64 2.93
H 3.00 3.69 -2.06
H 0.59 -2.21 3.63
O 0.35 5.20 -4.68
H 2.89 4.80 -4.32
C -3.75 -2.05 2.42
N 1.32 3.06 -3.07
C 0.83 -1.81 0.89
C 2.08 4.13 -2.45
C 1.02 1.93 -2.38
H 2.21 -1.00 2.33
H -2.18 -1.67 1.13
C -0.17 -0.16 -2.32
H -3.74 -3.28 4.26
C 1.33 0.56 -0.56
C 1.20 6.04 -3.89
H -4.21 -4.20 2.82
C 0.11 0.99 -2.98

Structure: OCCCNc1ccc2cc([C@@H](O)[C@@H]3C[C@H]4CCN[C@@H]43)ccc2n1

27
C12H13NO
N -0.87 -0.89 0.51
C 2.50 -0.21 1.12
C -2.97 0.70 -0.31
C 3.63 0.35 0.52
H -3.67 -1.23 -0.78
C 1.59 -0.94 0.36
H 0.26 -2.58 0.74
C -3.21 3.08 0.87
H -1.09 0.04 0.82
C -1.59 -1.41 -0.50
H 3.14 -0.71 -2.65
H -3.74 2.99 1.82
H 4.74 0.60 -1.30
H -3.78 3.76 0.23
H -2.70 -0.48 -2.03
C -2.80 -0.60 -0.95
C 0.35 -1.52 0.99
H 0.40 -1.42 2.07
H 2.32 -0.07 2.17
H 4.33 0.91 1.12
H 1.13 -1.70 -1.59
O -1.33 -2.47 -1.05
C -3.07 1.78 0.23
C 3.86 0.17 -0.83
C 2.96 -0.57 -1.60
H -2.24 3.53 1.05
C 1.83 -1.12 -1.01

Structure: CC#CCC(=O)NCc1ccccc1